Calculated bond lengths and angles (gas phase, atoms numbered as in the SMILES, hydrogens last):

C#CC/C=C/C=C/[SiH3]:

bond: length (Å)
C1#C2: 1.205
C2-C3: 1.460
C3-C4: 1.503
C4=C5: 1.338
C5-C6: 1.453
C6=C7: 1.346
C7-Si8: 1.850

angle: value (degrees)
C1-C2-C3: 179.3
C2-C3-C4: 114.4
C3-C4-C5: 125.5
C4-C5-C6: 122.9
C5-C6-C7: 124.2
C6-C7-Si8: 122.8

CN(c1cc(Cl)nnn1)c1csnn1:

bond: length (Å)
C1-N2: 1.461
N2-C3: 1.364
C3:C4: 1.400
C4:C5: 1.372
C5-Cl6: 1.716
C5:N7: 1.334
N7:N8: 1.318
N8:N9: 1.314
N2-C10: 1.404
C10:C11: 1.377
C11:S12: 1.683
S12:N13: 1.666
N13:N14: 1.289
N9:C3: 1.347
N14:C10: 1.368

angle: value (degrees)
C1-N2-C3: 117.8
C1-N2-C10: 118.3
C3-N2-C10: 123.7
N2-C3-C4: 121.6
N2-C3-N9: 118.3
C4-C3-N9: 120.1
C3-C4-C5: 114.6
C4-C5-Cl6: 119.9
C4-C5-N7: 124.3
Cl6-C5-N7: 115.8
C5-N7-N8: 117.7
N7-N8-N9: 122.5
N8-N9-C3: 120.7
N2-C10-C11: 130.1